Conformers of C=C[C@H]1CC[C@H](O[C@@H]2CCCCS2)CC[C@H]2CC[C@H](CO)N[C@]21C, calculated (isolated molecules, atoms numbered as in the SMILES, hydrogens last, machine-learned potential, ±0.1 kcal/mol)

conformer: shape, relative energy (kcal/mol)
- 1: C1-C2-C3-C4 121°; C5-C6-O7-C8 68°; C6-O7-C8-C9 -169°; C18-C19-C20-O21 59°; C19-C20-O21-H55 64°, 0.00
- 2: C1-C2-C3-C4 -32°; C5-C6-O7-C8 55°; C6-O7-C8-C9 -179°; C18-C19-C20-O21 -177°; C19-C20-O21-H55 -70°, 0.55
- 3: C1-C2-C3-C4 -33°; C5-C6-O7-C8 57°; C6-O7-C8-C9 179°; C18-C19-C20-O21 67°; C19-C20-O21-H55 61°, 1.07
- 4: C1-C2-C3-C4 118°; C5-C6-O7-C8 164°; C6-O7-C8-C9 -133°; C18-C19-C20-O21 69°; C19-C20-O21-H55 -70°, 1.57
- 5: C1-C2-C3-C4 100°; C5-C6-O7-C8 70°; C6-O7-C8-C9 -171°; C18-C19-C20-O21 -180°; C19-C20-O21-H55 75°, 2.14